Conformers, computed (isolated molecules, atoms numbered as in the SMILES, hydrogens last, ±0.1 kcal/mol)

NCc1cccc(C(=O)NCCO)c1:

conformer,shape,relative energy (kcal/mol)
1,H15-N1-C2-C3 -68°; N1-C2-C3-C4 149°; C6-C7-C8-O9 -19°; C7-C8-N10-C11 174°; C8-N10-C11-C12 68°; hydrogen bond O13-H···O9 1.85 Å,0.00
2,H15-N1-C2-C3 66°; N1-C2-C3-C4 41°; C6-C7-C8-O9 -22°; C7-C8-N10-C11 -173°; C8-N10-C11-C12 -69°; hydrogen bond O13-H···O9 1.86 Å,0.72
3,H15-N1-C2-C3 -57°; N1-C2-C3-C4 -86°; C6-C7-C8-O9 -23°; C7-C8-N10-C11 -174°; C8-N10-C11-C12 -69°; hydrogen bond O13-H···O9 1.87 Å,1.10
4,H15-N1-C2-C3 -66°; N1-C2-C3-C4 -47°; C6-C7-C8-O9 -160°; C7-C8-N10-C11 -173°; C8-N10-C11-C12 95°,1.63
5,H15-N1-C2-C3 59°; N1-C2-C3-C4 91°; C6-C7-C8-O9 159°; C7-C8-N10-C11 -177°; C8-N10-C11-C12 -148°,1.68

NCc1cccc(C(=O)NCO)c1:

conformer,shape,relative energy (kcal/mol)
1,H14-N1-C2-C3 -174°; N1-C2-C3-C4 -147°; C6-C7-C8-O9 19°; C7-C8-N10-C11 176°; C8-N10-C11-O12 -63°; hydrogen bond O12-H···O9 2.27 Å,0.00
2,H14-N1-C2-C3 -175°; N1-C2-C3-C4 43°; C6-C7-C8-O9 -158°; C7-C8-N10-C11 175°; C8-N10-C11-O12 -63°; hydrogen bond O12-H···O9 2.26 Å,0.11
3,H14-N1-C2-C3 58°; N1-C2-C3-C4 89°; C6-C7-C8-O9 -159°; C7-C8-N10-C11 176°; C8-N10-C11-O12 -64°; hydrogen bond O12-H···O9 2.28 Å,0.45
4,H14-N1-C2-C3 -67°; N1-C2-C3-C4 -44°; C6-C7-C8-O9 -23°; C7-C8-N10-C11 -175°; C8-N10-C11-O12 63°; hydrogen bond O12-H···O9 2.26 Å,0.47
5,H14-N1-C2-C3 -176°; N1-C2-C3-C4 40°; C6-C7-C8-O9 -19°; C7-C8-N10-C11 176°; C8-N10-C11-O12 -65°,1.13

Nc1cccc(C(=O)NCC2CC2)c1:

conformer,shape,relative energy (kcal/mol)
1,H15-N1-C2-C3 158°; C5-C6-C7-O8 -156°; C6-C7-N9-C10 176°; C7-N9-C10-C11 -92°; N9-C10-C11-C12 149°,0.00
2,H15-N1-C2-C3 -28°; C5-C6-C7-O8 -160°; C6-C7-N9-C10 176°; C7-N9-C10-C11 168°; N9-C10-C11-C12 80°,0.18
3,H15-N1-C2-C3 28°; C5-C6-C7-O8 -155°; C6-C7-N9-C10 -179°; C7-N9-C10-C11 99°; N9-C10-C11-C12 35°,0.73
4,H15-N1-C2-C3 158°; C5-C6-C7-O8 -157°; C6-C7-N9-C10 180°; C7-N9-C10-C11 -96°; N9-C10-C11-C12 -34°,0.81
5,H15-N1-C2-C3 -156°; C5-C6-C7-O8 -23°; C6-C7-N9-C10 -173°; C7-N9-C10-C11 82°; N9-C10-C11-C12 82°,0.90